# Conformers of COCOC(=O)/C=C/C(F)(F)F (calculated, gas phase, atoms numbered as in the SMILES, hydrogens last, machine-learned potential, ±0.004 eV)

conformer: shape | energy above the lowest (eV)
- 1: C1-O2-C3-O4 -75°; O2-C3-O4-C5 102°; C3-O4-C5-O6 0°; O4-C5-C7-C8 -179°; C7-C8-C9-F10 -120° | 0.000
- 2: C1-O2-C3-O4 -70°; O2-C3-O4-C5 -86°; C3-O4-C5-O6 -4°; O4-C5-C7-C8 179°; C7-C8-C9-F10 0° | 0.004
- 3: C1-O2-C3-O4 71°; O2-C3-O4-C5 177°; C3-O4-C5-O6 0°; O4-C5-C7-C8 180°; C7-C8-C9-F10 -121° | 0.017
- 4: C1-O2-C3-O4 -72°; O2-C3-O4-C5 179°; C3-O4-C5-O6 -1°; O4-C5-C7-C8 -2°; C7-C8-C9-F10 120° | 0.037

19
COCOC(=O)/C=C/C(F)(F)F conformer 1, 0.000 eV
C 1.98 -2.13 -1.22
O 1.34 -2.88 -0.20
C 0.02 -2.56 -0.02
O -0.14 -1.30 0.66
C -0.47 -0.23 -0.09
O -0.63 -0.24 -1.28
C -0.60 0.97 0.78
C -0.94 2.13 0.23
C -1.10 3.38 1.03
F -2.35 3.86 0.92
F -0.85 3.20 2.33
F -0.27 4.34 0.59
H 1.42 -2.18 -2.15
H 2.96 -2.57 -1.36
H 2.09 -1.08 -0.93
H -0.53 -2.51 -0.96
H -0.40 -3.30 0.65
H -0.41 0.86 1.83
H -1.13 2.22 -0.83

19
COCOC(=O)/C=C/C(F)(F)F conformer 2, 0.004 eV
C -0.20 -2.25 -2.60
O -1.32 -1.84 -1.84
C -1.50 -0.48 -1.83
O -0.46 0.18 -1.08
C -0.67 0.27 0.25
O -1.66 -0.10 0.82
C 0.49 0.91 0.91
C 0.48 1.11 2.22
C 1.60 1.75 2.96
F 2.61 2.10 2.16
F 1.19 2.85 3.60
F 2.10 0.92 3.89
H 0.73 -1.89 -2.17
H -0.20 -3.34 -2.61
H -0.28 -1.88 -3.63
H -1.42 -0.05 -2.82
H -2.46 -0.28 -1.37
H 1.33 1.21 0.29
H -0.37 0.80 2.82

19
COCOC(=O)/C=C/C(F)(F)F conformer 3, 0.017 eV
C 2.07 -2.09 -2.14
O 0.75 -1.85 -2.58
C -0.15 -1.72 -1.56
O 0.11 -0.47 -0.88
C -0.74 -0.19 0.11
O -1.66 -0.91 0.44
C -0.40 1.10 0.75
C -1.15 1.55 1.76
C -0.88 2.84 2.45
F -0.66 2.64 3.76
F 0.18 3.48 1.96
F -1.93 3.66 2.35
H 2.66 -2.30 -3.03
H 2.48 -1.22 -1.63
H 2.10 -2.96 -1.47
H -1.15 -1.69 -1.98
H -0.06 -2.52 -0.82
H 0.44 1.65 0.38
H -2.00 0.98 2.12

19
COCOC(=O)/C=C/C(F)(F)F conformer 4, 0.037 eV
C -1.10 2.83 -1.00
O 0.04 2.36 -1.70
C -0.02 1.03 -2.01
O 0.16 0.28 -0.78
C 0.11 -1.04 -0.93
O -0.09 -1.60 -1.98
C 0.32 -1.78 0.34
C 0.58 -1.17 1.49
C 0.81 -1.92 2.76
F 2.03 -1.67 3.25
F -0.07 -1.55 3.70
F 0.70 -3.24 2.61
H -0.99 3.90 -0.90
H -2.01 2.61 -1.57
H -1.17 2.37 -0.02
H -0.98 0.74 -2.44
H 0.79 0.79 -2.68
H 0.25 -2.85 0.27
H 0.66 -0.09 1.57